## Electron affinities of radicals, computed (isolated molecules, 298.15 K, ±0.7 kcal/mol)

radical: anion; electron affinity (kcal/mol)
O=C([N]C1CNCN1)c1nnsc1C(O)c1cncs1: O=C([N-]C1CNCN1)c1nnsc1C(O)c1cncs1; 91.6
O=C(NC1C[N]CN1)c1nnsc1C(O)c1cncs1: O=C(NC1C[N-]CN1)c1nnsc1C(O)c1cncs1; 37.3
O=C(NC1CNC[N]1)c1nnsc1C(O)c1cncs1: O=C(NC1CNC[N-]1)c1nnsc1C(O)c1cncs1; 44.3
[O]C(c1cncs1)c1snnc1C(=O)NC1CNCN1: O=C(NC1CNCN1)c1nnsc1C([O-])c1cncs1; 79.9
O=C([N]C1CNc2ccccc21)c1ccccc1: O=C([N-]C1CNc2ccccc21)c1ccccc1; 71.9
O=C(NC1C[N]c2ccccc21)c1ccccc1: O=C(NC1C[N-]c2ccccc21)c1ccccc1; 41.9